## Conformers (calculated, gas phase, atoms numbered as in the SMILES, hydrogens last, ±0.004 eV)

### CN[C@H]1CCC[C@H]([C@@H](CC(F)F)c2ccc(C)c(C(F)F)c2)N1

conformer: shape, energy above the lowest (eV)
1: C1-N2-C3-C4 171°; C6-C7-C8-C9 -59°; C7-C8-C9-C10 -167°; C8-C9-C10-F11 64°; C7-C8-C13-C14 91°; N2 on C3 axial; C8 on C7 equatorial, 0.000
2: C1-N2-C3-C4 72°; C6-C7-C8-C9 58°; C7-C8-C9-C10 179°; C8-C9-C10-F11 61°; C7-C8-C13-C14 -65°; N2 on C3 axial; C8 on C7 equatorial, 0.014
3: C1-N2-C3-C4 72°; C6-C7-C8-C9 -58°; C7-C8-C9-C10 -167°; C8-C9-C10-F11 64°; C7-C8-C13-C14 -87°; N2 on C3 axial; C8 on C7 equatorial, 0.044
4: C1-N2-C3-C4 162°; C6-C7-C8-C9 -178°; C7-C8-C9-C10 -56°; C8-C9-C10-F11 -179°; C7-C8-C13-C14 -68°; N2 on C3 axial; C8 on C7 equatorial, 0.051
5: C1-N2-C3-C4 69°; C6-C7-C8-C9 -56°; C7-C8-C9-C10 -67°; C8-C9-C10-F11 -53°; C7-C8-C13-C14 -95°; N2 on C3 axial; C8 on C7 equatorial, 0.061

### CN[C@H]1CCC[C@H]([C@H](CN(C)C)[C@@]2(C)CCC[C@@H](NN)C2)[C@H]1F

1: C1-N2-C3-C4 59°; C6-C7-C8-C9 -74°; C7-C8-C9-N10 169°; C8-C9-N10-C11 -73°; C7-C8-C13-C14 94°, 0.000
2: C1-N2-C3-C4 151°; C6-C7-C8-C9 -87°; C7-C8-C9-N10 166°; C8-C9-N10-C11 166°; C7-C8-C13-C14 -149°, 0.015
3: C1-N2-C3-C4 85°; C6-C7-C8-C9 -99°; C7-C8-C9-N10 60°; C8-C9-N10-C11 76°; C7-C8-C13-C14 -179°, 0.043
4: C1-N2-C3-C4 61°; C6-C7-C8-C9 -87°; C7-C8-C9-N10 66°; C8-C9-N10-C11 -166°; C7-C8-C13-C14 -157°, 0.132
5: C1-N2-C3-C4 78°; C6-C7-C8-C9 177°; C7-C8-C9-N10 145°; C8-C9-N10-C11 161°; C7-C8-C13-C14 161°, 0.228

### CN[C@H]1CCC[C@H]([C@@H](CN(C)C)[C@@]2(C)CCC[C@@H](NN)C2)[C@H]1F

1: C1-N2-C3-C4 64°; C6-C7-C8-C9 -5°; C7-C8-C9-N10 -95°; C8-C9-N10-C11 -73°; C7-C8-C13-C14 52°; N2 on C3 equatorial; C8 on C7 axial; F23 on C22 axial; C8 on C13 equatorial; C14 on C13 axial; N19 on C18 equatorial, 0.000
2: C1-N2-C3-C4 64°; C6-C7-C8-C9 -33°; C7-C8-C9-N10 -145°; C8-C9-N10-C11 -161°; C7-C8-C13-C14 67°; N2 on C3 equatorial; C8 on C7 axial; F23 on C22 axial; C8 on C13 equatorial; C14 on C13 axial; N19 on C18 equatorial, 0.103
3: C1-N2-C3-C4 61°; C6-C7-C8-C9 49°; C7-C8-C9-N10 74°; C8-C9-N10-C11 -86°; C7-C8-C13-C14 -40°; N2 on C3 equatorial; C8 on C7 axial; F23 on C22 axial; C8 on C13 equatorial; C14 on C13 axial; N19 on C18 equatorial, 0.114
4: C1-N2-C3-C4 161°; C6-C7-C8-C9 2°; C7-C8-C9-N10 -145°; C8-C9-N10-C11 -162°; C7-C8-C13-C14 -64°; N2 on C3 equatorial; C8 on C7 axial; F23 on C22 axial; C8 on C13 equatorial; C14 on C13 axial; N19 on C18 equatorial, 0.129
5: C1-N2-C3-C4 -69°; C6-C7-C8-C9 49°; C7-C8-C9-N10 74°; C8-C9-N10-C11 -86°; C7-C8-C13-C14 -160°; N2 on C3 equatorial; C8 on C7 axial; F23 on C22 axial; C8 on C13 equatorial; C14 on C13 axial; N19 on C18 equatorial, 0.214

### CN[C@H]1CCC[C@H]([C@H](N)C(=O)C2CCCC2)C1

1: C1-N2-C3-C4 70°; C6-C7-C8-N9 -63°; C7-C8-N9-H31 -99°; C7-C8-C10-O11 117°; C8-C10-C12-C13 109°; N2 on C3 axial; C8 on C7 equatorial, 0.000
2: C1-N2-C3-C4 64°; C6-C7-C8-N9 -179°; C7-C8-N9-H31 67°; C7-C8-C10-O11 33°; C8-C10-C12-C13 76°; N2 on C3 axial; C8 on C7 equatorial, 0.057
3: C1-N2-C3-C4 175°; C6-C7-C8-N9 -70°; C7-C8-N9-H31 -73°; C7-C8-C10-O11 2°; C8-C10-C12-C13 136°; N2 on C3 axial; C8 on C7 equatorial, 0.087
4: C1-N2-C3-C4 61°; C6-C7-C8-N9 179°; C7-C8-N9-H31 -67°; C7-C8-C10-O11 38°; C8-C10-C12-C13 77°; N2 on C3 axial; C8 on C7 equatorial, 0.090
5: C1-N2-C3-C4 65°; C6-C7-C8-N9 -177°; C7-C8-N9-H31 -176°; C7-C8-C10-O11 -94°; C8-C10-C12-C13 160°; N2 on C3 equatorial; C8 on C7 axial, 0.182